Computed isomers of C11H13NO3 (isolated molecules, 298.15 K, machine-learned potential, ±0.2 kcal/mol):

isomer: ΔH relative to the lowest isomer listed (kcal/mol)
N#CCC[C@@H](O)[C@@H](O)Oc1ccccc1: 1.9
N#CCC[C@@H](O)[C@H](O)Oc1ccccc1: 0.0